Conformers (calculated, isolated molecules, atoms numbered as in the SMILES, hydrogens last, ±0.4 kJ/mol):

NC[C@@H](C=O)/C=C/Cl

conformer: shape, relative energy (kJ/mol)
- 1: H9-N1-C2-C3 -164°; N1-C2-C3-C4 -64°; C2-C3-C4-O5 -4°; C2-C3-C6-C7 132°, 0.0
- 2: H9-N1-C2-C3 166°; N1-C2-C3-C4 63°; C2-C3-C4-O5 9°; C2-C3-C6-C7 126°, 0.2
- 3: H9-N1-C2-C3 -175°; N1-C2-C3-C4 171°; C2-C3-C4-O5 2°; C2-C3-C6-C7 118°, 3.3
- 4: H9-N1-C2-C3 166°; N1-C2-C3-C4 65°; C2-C3-C4-O5 3°; C2-C3-C6-C7 -6°, 4.7
- 5: H9-N1-C2-C3 55°; N1-C2-C3-C4 171°; C2-C3-C4-O5 110°; C2-C3-C6-C7 104°, 6.9

CC(=O)NC1=C[C@@H](CO)C1

- 1: C1-C2-N4-C5 -178°; C2-N4-C5-C6 -2°; C6-C7-C8-O9 51°; C7-C8-O9-H19 -48°, 0.0
- 2: C1-C2-N4-C5 -1°; C2-N4-C5-C6 1°; C6-C7-C8-O9 51°; C7-C8-O9-H19 -47°, 4.4
- 3: C1-C2-N4-C5 -178°; C2-N4-C5-C6 0°; C6-C7-C8-O9 168°; C7-C8-O9-H19 64°, 4.8
- 4: C1-C2-N4-C5 177°; C2-N4-C5-C6 0°; C6-C7-C8-O9 173°; C7-C8-O9-H19 -61°, 5.8
- 5: C1-C2-N4-C5 -178°; C2-N4-C5-C6 179°; C6-C7-C8-O9 50°; C7-C8-O9-H19 -43°, 6.4